Computed reaction enthalpies from bond strengths (isolated molecules, 298.15 K, bond dissociation enthalpies in kcal/mol, from a machine-learned potential, ±0.5 kcal/mol)

C=CN(C)CCC + hydrogen peroxide (OO) -> methanol (CO) + C=CN(C)CCO
Broken: C-C in C=CN(C)CCC 89.8, O-O in hydrogen peroxide (OO) 50.1
Formed: C-O in methanol (CO) 91.8, C-O in C=CN(C)CCO 95.7
ΔH = 139.9 - 187.5 = -47.6 kcal/mol

C=CN(C)CCF + hydrogen chloride (Cl) -> C=CN(C)CC(F)Cl + hydrogen ([H][H])
Broken: C-H in C=CN(C)CCF 99.7, Cl-H in hydrogen chloride (Cl) 103.0
Formed: C-Cl in C=CN(C)CC(F)Cl 86.1, H-H in hydrogen ([H][H]) 104.1
ΔH = 202.7 - 190.2 = 12.5 kcal/mol

C=CN(C)CCO + chlorine (ClCl) -> C=CN(C)CCl + OCCl
Broken: C-C in C=CN(C)CCO 78.3, Cl-Cl in chlorine (ClCl) 57.8
Formed: C-Cl in C=CN(C)CCl 78.9, C-Cl in OCCl 83.2
ΔH = 136.1 - 162.1 = -26.0 kcal/mol

C=CN(C)CCOC + bromine (BrBr) -> C=CN(C)CBr + COCBr
Broken: C-C in C=CN(C)CCOC 77.0, Br-Br in bromine (BrBr) 46.0
Formed: C-Br in C=CN(C)CBr 65.9, C-Br in COCBr 69.3
ΔH = 123.0 - 135.2 = -12.2 kcal/mol

C=CN(C)CO + methane (C) -> CC=CN(C)CO + hydrogen ([H][H])
Broken: C-H in C=CN(C)CO 111.7, C-H in methane (C) 104.7
Formed: C-C in CC=CN(C)CO 100.5, H-H in hydrogen ([H][H]) 104.1
ΔH = 216.4 - 204.6 = 11.8 kcal/mol